Computed conformers (isolated molecules, atoms numbered as in the SMILES, hydrogens last, ±0.1 kcal/mol):

C=CCCO[SiH2][S@@](C)=O

conformer: shape | relative energy (kcal/mol)
1: C1-C2-C3-C4 -126°; C2-C3-C4-O5 63°; C3-C4-O5-Si6 88°; C4-O5-Si6-S7 -92°; O5-Si6-S7-C8 -55° | 0.00
2: C1-C2-C3-C4 112°; C2-C3-C4-O5 178°; C3-C4-O5-Si6 -112°; C4-O5-Si6-S7 65°; O5-Si6-S7-C8 -170° | 1.06
3: C1-C2-C3-C4 119°; C2-C3-C4-O5 64°; C3-C4-O5-Si6 -160°; C4-O5-Si6-S7 -72°; O5-Si6-S7-C8 -58° | 1.45
4: C1-C2-C3-C4 -117°; C2-C3-C4-O5 66°; C3-C4-O5-Si6 -150°; C4-O5-Si6-S7 -73°; O5-Si6-S7-C8 -60° | 1.52
5: C1-C2-C3-C4 116°; C2-C3-C4-O5 178°; C3-C4-O5-Si6 -172°; C4-O5-Si6-S7 -70°; O5-Si6-S7-C8 -56° | 1.78

N=C(CC(F)F)C1CC1

1: N1-C2-C3-C4 88°; C2-C3-C4-F5 64°; N1-C2-C7-C8 80° | 0.00
2: N1-C2-C3-C4 49°; C2-C3-C4-F5 67°; N1-C2-C7-C8 -16° | 0.14
3: N1-C2-C3-C4 -122°; C2-C3-C4-F5 62°; N1-C2-C7-C8 83° | 0.87
4: N1-C2-C3-C4 117°; C2-C3-C4-F5 -47°; N1-C2-C7-C8 86° | 1.64